## Calculated reaction energies (isolated molecules, 298.15 K, ±3 kJ/mol)

reaction,type,heat of reaction (kJ/mol)
CC(=O)C(Br)CCl + N = CC(=O)C(N)CCl + Br,exchange of bromine for amino,8.2
CC(=O)C(Br)CCl + CO = COC(C)(O)C(Br)CCl,addition of methanol to the carbonyl group,-39.2
CC(=O)C(Br)CCl = C=C(Br)C(C)=O + Cl,loss of hydrogen chloride,59.9
CC(=O)C(Br)CCl + CN = CN=C(C)C(Br)CCl + O,imine formation with methylamine,-8.9
CC(=O)C(Br)CCl + O = CC(O)(O)C(Br)CCl,hydration of the carbonyl group,-23.9
CC(=O)C(Br)CCl + [H][H] = CC(O)C(Br)CCl,hydrogenation of the C=O bond,-69.4
CC(=O)C(Br)CCl + C = CC(C)=O + ClCCBr,exchange of groups with methane,8.3
CC(=O)C(Br)CCl = CC(=O)C=CCl + Br,loss of hydrogen bromide,62.6
CC(=O)C(Br)Cc1ccccc1 + ClCl = CC(=O)C(Br)Cc1ccccc1Cl + Cl,chlorination of the aromatic ring,-126.9
CC(=O)C(Br)Cc1ccccc1 + ClCl = O=C(CCl)C(Br)Cc1ccccc1 + Cl,chlorination of a saturated carbon,-102.3
CC(=O)C(Br)Cc1ccccc1 + O = CC(O)(O)C(Br)Cc1ccccc1,hydration of the carbonyl group,-25.8
CC(=O)C(Br)Cc1ccccc1 = CC(=O)C=Cc1ccccc1 + Br,loss of hydrogen bromide,50.1
CC(=O)C(Br)Cc1ccccc1 + Cl = CC(=O)C(Cl)Cc1ccccc1 + Br,exchange of bromine for chlorine,10.5
CC(=O)C(Br)Cc1ccccc1 + NO = CC(=NO)C(Br)Cc1ccccc1 + O,oxime formation,-48.9
CC(=O)C(Br)Cc1ccccc1 + C = BrCCc1ccccc1 + CC(C)=O,exchange of groups with methane,13.0
CC(=O)C(Br)Cc1ccccc1 + C = CC(Br)Cc1ccccc1 + CC=O,exchange of groups with methane,30.0